## Reaction energies (calculated, gas phase, 298.15 K, machine-learned potential, ±3 kJ/mol)

reaction	reaction enthalpy (kJ/mol)	ΔG (kJ/mol)
CCN1CC1(Cl)N(C)C + Cl = CCN1CC1N(C)C + ClCl	139.1	135.4
CC + CN(C)C1CN1C = CCN1CC1N(C)C + C	-21.6	-17.7
CCN + CSCC(C)=O = CSCC(=O)CCN + C	-17.0	-5.9
CSCC(O)(C#N)CCN = CSCC(=O)CCN + C#N	57.5	7.0
CN(C)C(Cl)C(N)CN + Cl = CN(C)CC(N)CN + ClCl	150.8	147.2
CN(C)CC(N)C(N)Cl + Cl = CN(C)CC(N)CN + ClCl	147.0	144.1